A relaxed molecule: calculated positions (Å); atoms in no particular order

16
C6H9N
H -3.055 -2.330 -1.414
H -1.566 -3.271 -1.386
C -1.986 -2.293 -1.614
H 2.541 2.525 0.727
C 1.242 1.020 0.332
H 1.007 0.785 2.507
H 1.230 -0.797 1.603
H -1.848 -2.103 -2.677
C -1.348 -1.255 -0.810
N 1.562 2.410 0.504
C 0.951 0.244 1.575
C -0.181 0.625 0.642
H -0.807 1.438 0.979
H 1.702 0.469 -0.480
C -0.823 -0.394 -0.145
H 1.380 2.927 -0.345

Bonds of each atom but hydrogen, with their lengths:
C3: H1 1.088, H2 1.089, H8 1.089, C9 1.460
C5: N10 1.437, C11 1.494, C12 1.509, H14 1.084
C9: C3 1.460, C15 1.208
N10: H4 1.011, C5 1.437, H16 1.011
C11: C5 1.494, H6 1.079, H7 1.078, C12 1.516
C12: C5 1.509, C11 1.516, H13 1.080, C15 1.439
C15: C9 1.208, C12 1.439

Triple bond: C9#C15

SMILES: CC#C[C@H]1C[C@@H]1N

Atoms in the order of the SMILES: C3, C9, C15, C12, C11, C5, N10